Calculated proton affinities of COCC(C)(C)Cl (gas phase, 298.15 K, from a machine-learned potential, ±1.8 kJ/mol)

ion formed: atom; proton affinity (kJ/mol)
- C[OH+]CC(C)(C)Cl: O; 820.6